Distorted molecules: computed forces (eV/Å, ±0.009) and positions (Å); atoms in the order of the SMILES, hydrogens last

# C=C[C@H](C[C@@H](C=C)[C@@H]1CO1)c1ccc(F)cc1

Energy above the relaxed shape: 1.370 eV

34
forces, positions
C -0.023 0.027 0.044 -0.560 1.544 -3.516
C 0.026 -0.090 -0.042 -0.094 0.556 -2.754
C 0.232 -0.241 -0.134 -0.202 0.520 -1.256
C 0.002 -0.034 0.011 1.202 0.586 -0.633
C 0.002 0.004 0.003 1.205 0.658 0.898
C -0.004 0.007 -0.015 2.607 0.540 1.421
C 0.010 -0.006 0.013 3.032 -0.436 2.220
C 0.036 0.008 -0.020 0.605 1.952 1.389
C -0.009 0.049 0.005 -0.107 2.025 2.659
O -0.017 -0.001 -0.008 -0.823 2.044 1.418
C -2.651 3.601 1.573 -0.955 -0.709 -0.792
C -0.586 0.794 0.353 -2.141 -0.583 -0.071
C -0.031 0.049 0.019 -2.842 -1.704 0.365
C -0.596 -0.691 0.358 -2.335 -2.955 0.069
F -0.127 0.004 0.081 -3.004 -4.044 0.486
C -3.269 -2.952 2.014 -1.161 -3.124 -0.642
C 9.824 -1.133 -5.937 -0.661 -1.966 -0.957
H 0.003 -0.001 -0.012 -1.069 2.394 -3.078
H 0.004 0.005 -0.009 -0.451 1.526 -4.590
H -0.013 0.018 0.032 0.407 -0.286 -3.223
H -0.046 -0.087 0.030 -0.767 1.398 -0.937
H -0.008 0.003 -0.008 1.725 1.458 -1.035
H -0.017 -0.007 -0.011 1.773 -0.292 -0.942
H -0.001 -0.006 0.006 0.605 -0.162 1.300
H 0.002 0.001 0.002 3.305 1.308 1.102
H -0.002 0.003 -0.005 2.365 -1.222 2.551
H -0.007 -0.004 0.001 4.058 -0.479 2.559
H -0.008 -0.013 0.003 1.089 2.857 1.027
H 0.003 -0.015 -0.006 -0.135 2.955 3.212
H -0.005 -0.028 0.018 -0.228 1.119 3.238
H -0.118 0.024 0.069 -2.510 0.404 0.170
H 0.015 -0.004 -0.008 -3.761 -1.616 0.925
H 0.247 0.286 -0.153 -0.800 -4.120 -0.852
H -2.865 0.428 1.732 0.443 -2.119 -1.623

# C=CO[C@H](/C=C/CO)SC

Energy above the relaxed shape: 1.344 eV

22
forces, positions
C -4.202 1.722 2.756 3.074 -0.002 -2.054
C 0.700 -0.177 -0.321 1.911 -0.635 -1.817
O 0.527 -0.559 0.133 0.893 -0.039 -1.089
C -0.916 -2.410 -0.963 -0.124 -0.934 -0.754
C 2.857 5.524 0.824 -1.353 -0.319 -0.230
C 1.133 0.721 -1.119 -1.299 1.012 0.144
C 3.406 -0.714 1.222 -2.522 1.830 0.646
O 0.802 -1.935 1.683 -2.221 2.395 1.935
S 0.281 0.885 -0.719 0.319 -2.373 0.375
C -2.102 -1.744 3.106 0.873 -1.340 1.703
H 3.051 -1.951 -2.493 3.783 -0.383 -2.619
H 0.100 0.146 0.107 3.202 0.995 -1.668
H -0.157 0.722 0.383 1.735 -1.657 -2.202
H 0.157 0.113 0.042 -0.417 -1.498 -1.655
H -2.191 -1.885 0.092 -2.235 -0.806 -0.115
H -2.818 -1.644 0.570 -0.258 1.627 -0.022
H -1.851 -1.337 0.069 -3.336 1.198 0.711
H -0.072 0.858 -1.089 -2.764 2.679 0.075
H -0.993 1.969 -1.925 -1.885 1.650 2.564
H 0.704 -0.557 -0.540 0.020 -0.767 2.165
H 1.834 1.324 -0.791 1.598 -0.663 1.438
H -0.252 0.932 -1.026 1.243 -2.039 2.520

# C=CC[C@H](O)Br

Energy above the relaxed shape: 0.993 eV

13
forces, positions
C 3.726 1.167 -0.603 -1.553 -1.075 0.593
C -1.580 -2.247 0.396 -0.232 -0.994 0.239
C 2.717 -2.972 -1.006 0.645 0.101 0.641
C 4.157 5.590 -1.999 0.833 0.967 -0.493
O -1.884 -2.659 0.356 -0.244 1.563 -1.081
Br -0.035 -0.435 -0.088 1.972 0.108 -1.902
H -0.818 0.303 0.402 -1.917 -0.272 1.183
H -1.411 -1.305 -0.355 -2.087 -1.899 0.277
H -0.612 0.513 0.127 0.268 -1.815 -0.306
H -1.817 2.388 3.292 0.196 0.643 1.339
H -1.308 0.531 -0.537 1.650 -0.275 1.024
H -1.349 -2.475 0.361 1.536 1.933 -0.334
H 0.216 1.603 -0.347 -0.867 0.774 -1.128

# CC(=O)CCSCc1ccc(N)cc1

Energy above the relaxed shape: 0.470 eV

29
forces, positions
C -1.641 0.345 1.398 0.962 0.276 2.043
C 2.294 1.991 -1.216 0.655 -1.139 1.600
O -2.367 -1.449 1.005 -0.316 -1.731 1.898
C -0.203 -1.930 -0.047 1.706 -1.714 0.680
C -1.127 2.134 1.002 1.223 -2.981 -0.100
S 0.125 -0.223 -0.608 0.437 -2.659 -1.673
C -0.530 0.685 -0.848 -1.054 -1.767 -1.235
C -0.360 0.389 0.601 -0.903 -0.276 -0.992
C 0.420 0.039 -0.235 0.022 0.527 -1.675
C -1.324 0.149 1.161 0.101 1.902 -1.457
C 2.832 0.322 -2.369 -0.810 2.538 -0.510
N 0.283 -1.999 0.473 -0.652 3.918 -0.236
C -0.958 -0.909 1.176 -1.709 1.750 0.111
C -0.346 -0.678 -0.128 -1.748 0.367 -0.075
H 0.033 -0.204 -0.099 0.853 0.982 1.217
H 1.166 -0.450 -1.126 0.217 0.586 2.859
H 0.311 0.081 0.150 1.975 0.336 2.412
H 0.045 0.201 0.064 2.531 -2.047 1.320
H 0.248 0.582 -0.446 2.090 -0.971 0.016
H 1.644 -1.071 -0.591 2.020 -3.611 -0.306
H -0.410 -0.178 0.323 0.552 -3.537 0.528
H 0.644 -0.149 0.774 -1.745 -1.884 -2.116
H -0.198 -0.197 0.203 -1.511 -2.227 -0.373
H -0.369 0.432 0.292 0.721 0.024 -2.361
H 0.098 0.026 -0.036 0.827 2.507 -1.979
H -1.011 0.810 0.381 -1.497 4.304 0.079
H 0.377 0.768 -0.887 -0.273 4.399 -1.004
H -0.281 0.095 0.154 -2.351 2.185 0.856
H 0.606 0.388 -0.524 -2.475 -0.221 0.523